# Conformers, calculated (isolated molecules, atoms numbered as in the SMILES, hydrogens last, ±0.4 kJ/mol)

## CC[C@@]1(Br)CC[C@@H](OC(F)(F)F)S[C@H]1Sc1ccc(O)cc1NO

conformer	shape	ΔE (kJ/mol)
1	C1-C2-C3-Br4 -69°; C6-C7-O8-C9 -120°; C7-O8-C9-F10 180°; S13-C14-S15-C16 -77°; C14-S15-C16-C17 109°; C2 on C3 axial; Br4 on C3 equatorial; O8 on C7 equatorial; S15 on C14 equatorial	0.0
2	C1-C2-C3-Br4 -69°; C6-C7-O8-C9 -125°; C7-O8-C9-F10 -59°; S13-C14-S15-C16 -129°; C14-S15-C16-C17 -116°; C2 on C3 axial; Br4 on C3 equatorial; O8 on C7 equatorial; S15 on C14 equatorial	2.0
3	C1-C2-C3-Br4 -69°; C6-C7-O8-C9 -133°; C7-O8-C9-F10 63°; S13-C14-S15-C16 -91°; C14-S15-C16-C17 86°; C2 on C3 axial; Br4 on C3 equatorial; O8 on C7 equatorial; S15 on C14 equatorial	2.2
4	C1-C2-C3-Br4 -69°; C6-C7-O8-C9 -131°; C7-O8-C9-F10 63°; S13-C14-S15-C16 -129°; C14-S15-C16-C17 -116°; C2 on C3 axial; Br4 on C3 equatorial; O8 on C7 equatorial; S15 on C14 equatorial	2.2
5	C1-C2-C3-Br4 -71°; C6-C7-O8-C9 -131°; C7-O8-C9-F10 -178°; S13-C14-S15-C16 62°; C14-S15-C16-C17 -79°; C2 on C3 axial; Br4 on C3 equatorial; O8 on C7 equatorial; S15 on C14 equatorial	9.6

## CC[C@@]1(Br)CC[C@@H]1CF

conformer	shape	ΔE (kJ/mol)
1	C1-C2-C3-Br4 -65°; C6-C7-C8-F9 -177°	0.0
2	C1-C2-C3-Br4 63°; C6-C7-C8-F9 70°	0.2
3	C1-C2-C3-Br4 -63°; C6-C7-C8-F9 70°	0.8
4	C1-C2-C3-Br4 62°; C6-C7-C8-F9 179°	5.0
5	C1-C2-C3-Br4 -62°; C6-C7-C8-F9 179°	6.1

## CC[C@@]1(Br)CC[C@H]1CF

conformer	shape	ΔE (kJ/mol)
1	C1-C2-C3-Br4 -61°; C6-C7-C8-F9 43°	0.0
2	C1-C2-C3-Br4 56°; C6-C7-C8-F9 47°	2.2
3	C1-C2-C3-Br4 -61°; C6-C7-C8-F9 174°	3.3
4	C1-C2-C3-Br4 56°; C6-C7-C8-F9 173°	5.4
5	C1-C2-C3-Br4 55°; C6-C7-C8-F9 -178°	5.6

## CC[C@@]1(Br)CCN[C@@]1(/C=N/O)NCc1c[nH]cn1

conformer	shape	ΔE (kJ/mol)
1	C1-C2-C3-Br4 -63°; N7-C8-C9-N10 6°; C9-N10-O11-H30 180°; N7-C8-N12-C13 -55°; C8-N12-C13-C14 -164°	0.0
2	C1-C2-C3-Br4 59°; N7-C8-C9-N10 146°; C9-N10-O11-H30 177°; N7-C8-N12-C13 -40°; C8-N12-C13-C14 -63°	8.7
3	C1-C2-C3-Br4 -63°; N7-C8-C9-N10 9°; C9-N10-O11-H30 180°; N7-C8-N12-C13 -50°; C8-N12-C13-C14 103°	10.1
4	C1-C2-C3-Br4 -68°; N7-C8-C9-N10 -9°; C9-N10-O11-H30 177°; N7-C8-N12-C13 -46°; C8-N12-C13-C14 -60°	10.7
5	C1-C2-C3-Br4 -155°; N7-C8-C9-N10 151°; C9-N10-O11-H30 178°; N7-C8-N12-C13 -55°; C8-N12-C13-C14 -172°	13.0